Computed bonds broken and formed (isolated molecules, 298.15 K, bond dissociation enthalpies in kcal/mol, ±0.5 kcal/mol)

N#CNC(N)=O + S → N#CNC(=O)NS + [H][H]: ΔH 28.4 kcal/mol
  broken: N-H in N#CNC(N)=O 113.8, S-H in S 90.9
  formed: N-S in N#CNC(=O)NS 72.2, H-H in [H][H] 104.1

NC(=O)NC(N)=O + O → NC(=O)NO + NC=O: ΔH 58.6 kcal/mol
  broken: N-C in NC(=O)NC(N)=O 101.2, O-H in O 118.6
  formed: N-O in NC(=O)NO 67.4, C-H in NC=O 93.8

NC(=O)NC1CC1 + S → O=C(NS)NC1CC1 + [H][H]: ΔH 25.1 kcal/mol
  broken: N-H in NC(=O)NC1CC1 108.7, S-H in S 90.9
  formed: N-S in O=C(NS)NC1CC1 70.4, H-H in [H][H] 104.1